## Conformers of C=CO[C@H](O)/C=C/F, calculated (gas phase, atoms numbered as in the SMILES, hydrogens last, from a machine-learned potential, ±0.004 eV)

conformer	shape	relative energy (eV)
1	C1-C2-O3-C4 9°; C2-O3-C4-O5 -72°; O3-C4-O5-H13 -69°; O3-C4-C6-C7 -2°	0.000
2	C1-C2-O3-C4 -179°; C2-O3-C4-O5 -66°; O3-C4-O5-H13 -68°; O3-C4-C6-C7 -2°	0.013
3	C1-C2-O3-C4 9°; C2-O3-C4-O5 -72°; O3-C4-O5-H13 -59°; O3-C4-C6-C7 140°	0.020
4	C1-C2-O3-C4 175°; C2-O3-C4-O5 -67°; O3-C4-O5-H13 -59°; O3-C4-C6-C7 141°	0.036
5	C1-C2-O3-C4 -3°; C2-O3-C4-O5 -73°; O3-C4-O5-H13 57°; O3-C4-C6-C7 -120°	0.055